Calculated vibrations (gas phase, harmonic):

CCCS[C@]1(N(C)C)CS[C@H]1C(=O)Oc1ccccc1, C15H21NO2S2

Vibrational wavenumbers, cm⁻¹: 12, 24, 35, 59, 62, 70, 101, 114, 124, 148, 160, 180, 204, 222, 232, 237, 254, 259, 269, 278, 330, 341, 379, 397, 413, 418, 435, 494, 509, 516, 528, 608, 624, 694, 706, 714, 727, 750, 757, 764, 808, 842, 848, 854, 869, 918, 921, 950, 966, 970, 982, 1003, 1021, 1044, 1059, 1071, 1077, 1086, 1091, 1110, 1119, 1124, 1138, 1172, 1179, 1182, 1188, 1236, 1242, 1255, 1259, 1261, 1275, 1296, 1322, 1326, 1329, 1345, 1372, 1414, 1448, 1455, 1474, 1480, 1490, 1490, 1492, 1502, 1507, 1510, 1511, 1526, 1528, 1644, 1648, 1793, 2996, 2998, 3034, 3045, 3054, 3073, 3085, 3088, 3090, 3104, 3118, 3118, 3127, 3133, 3142, 3146, 3186, 3194, 3203, 3210, 3216
Zero-point energy: 888.4 kJ/mol
Entropy at 298.15 K (vibrations below 60 cm^-1 counted as 60): 631.1 J/(mol K)
Rotational constants (GHz): 0.617, 0.165, 0.147

CCCS[C@]1(N(C)C)CS[C@@H]1C(=O)Oc1ccccc1, C15H21NO2S2

Vibrational wavenumbers, cm⁻¹: 21, 34, 44, 50, 69, 86, 98, 107, 118, 142, 148, 167, 170, 201, 230, 241, 255, 262, 275, 295, 338, 350, 359, 390, 417, 422, 435, 476, 504, 519, 527, 609, 622, 694, 702, 720, 753, 754, 759, 772, 834, 845, 854, 858, 872, 918, 924, 937, 974, 983, 988, 1003, 1021, 1045, 1063, 1064, 1076, 1078, 1096, 1106, 1122, 1130, 1134, 1172, 1184, 1187, 1190, 1233, 1244, 1255, 1262, 1272, 1278, 1294, 1325, 1328, 1331, 1350, 1376, 1416, 1448, 1475, 1481, 1491, 1491, 1492, 1500, 1505, 1507, 1510, 1514, 1527, 1529, 1642, 1649, 1794, 2983, 2999, 3035, 3038, 3049, 3083, 3085, 3088, 3089, 3102, 3110, 3119, 3124, 3129, 3143, 3153, 3186, 3195, 3205, 3213, 3219
Zero-point energy: 889.2 kJ/mol
Entropy at 298.15 K (vibrations below 60 cm^-1 counted as 60): 631.9 J/(mol K)
Rotational constants (GHz): 0.451, 0.205, 0.188

CP(C)[C@H](O)/C=C\C(=O)O, C6H11O3P

Vibrational wavenumbers, cm⁻¹: 44, 63, 78, 153, 184, 208, 220, 223, 252, 270, 278, 386, 409, 491, 586, 611, 646, 667, 697, 730, 756, 777, 830, 841, 876, 909, 918, 946, 972, 1015, 1137, 1180, 1200, 1269, 1311, 1324, 1338, 1349, 1461, 1464, 1469, 1478, 1481, 1484, 1680, 1767, 3030, 3034, 3036, 3124, 3126, 3129, 3132, 3154, 3204, 3607, 3772
Zero-point energy: 441.3 kJ/mol
Entropy at 298.15 K (vibrations below 60 cm^-1 counted as 60): 446.4 J/(mol K)
Rotational constants (GHz): 2.284, 0.641, 0.625

COCNC(=O)OCSC, C5H11NO3S

Vibrational wavenumbers, cm⁻¹: 23, 48, 66, 75, 120, 144, 158, 180, 225, 261, 292, 354, 394, 492, 556, 610, 657, 732, 782, 820, 900, 926, 947, 980, 1017, 1032, 1096, 1143, 1172, 1185, 1237, 1261, 1313, 1345, 1360, 1389, 1447, 1475, 1477, 1488, 1493, 1496, 1501, 1511, 1519, 1795, 3015, 3050, 3072, 3074, 3080, 3139, 3139, 3142, 3150, 3154, 3639
Zero-point energy: 449.5 kJ/mol
Entropy at 298.15 K (vibrations below 60 cm^-1 counted as 60): 464.1 J/(mol K)
Rotational constants (GHz): 1.638, 0.622, 0.536

CS(=O)(=O)[C@@]12CCC[C@@H]1CCC2, C9H16O2S

Vibrational wavenumbers, cm⁻¹: 72, 94, 156, 188, 191, 209, 252, 282, 319, 322, 377, 400, 423, 508, 532, 547, 582, 594, 721, 761, 834, 838, 849, 902, 929, 935, 942, 954, 967, 979, 989, 1013, 1037, 1069, 1086, 1098, 1156, 1168, 1176, 1212, 1221, 1250, 1270, 1285, 1305, 1324, 1334, 1339, 1347, 1352, 1354, 1362, 1367, 1374, 1462, 1464, 1486, 1489, 1493, 1499, 1509, 1515, 3028, 3036, 3042, 3049, 3053, 3065, 3066, 3082, 3101, 3102, 3103, 3105, 3114, 3121, 3168, 3180
Zero-point energy: 642.9 kJ/mol
Entropy at 298.15 K (vibrations below 60 cm^-1 counted as 60): 432.6 J/(mol K)
Rotational constants (GHz): 1.244, 0.816, 0.675

FC(F)(F)O[C@H]1CC[C@H](Cc2ccccc2)C1, C13H15F3O

Vibrational wavenumbers, cm⁻¹: 9, 29, 34, 58, 65, 79, 145, 172, 206, 256, 318, 344, 367, 411, 415, 442, 474, 491, 572, 590, 618, 629, 631, 666, 706, 712, 766, 809, 824, 848, 858, 870, 913, 917, 928, 959, 969, 987, 1005, 1018, 1020, 1043, 1050, 1072, 1107, 1114, 1131, 1164, 1174, 1178, 1194, 1199, 1234, 1243, 1254, 1274, 1284, 1313, 1323, 1325, 1334, 1340, 1353, 1365, 1371, 1403, 1424, 1480, 1486, 1488, 1492, 1510, 1533, 1632, 1654, 3017, 3024, 3029, 3038, 3072, 3077, 3106, 3112, 3125, 3131, 3167, 3170, 3186, 3194, 3207
Zero-point energy: 683.8 kJ/mol
Entropy at 298.15 K (vibrations below 60 cm^-1 counted as 60): 521.9 J/(mol K)
Rotational constants (GHz): 1.283, 0.175, 0.169